Computed positions (Å) and forces (eV/Å, ±0.009), one bond to hydrogen stretched or pressed. Atoms in the order of the SMILES, hydrogens last

molecule                        bond     relaxed length (Å)  length (Å)  force on H, away from its neighbour (eV/Å)  energy above the relaxed shape (eV)
CC(=O)NC[C@@H](N)c1ccc(N)cc1    N12–H27  1.007               1.309       -5.563                                      1.153
OCC/C=C/C=C/c1ccc(C(F)(F)F)cc1  C5–H24   1.086               1.000       3.749                                       0.148

CC(=O)NC[C@@H](N)c1ccc(N)cc1

29
positions, forces
C -0.891 -3.148 2.056 -0.010 -0.010 0.023
C -0.976 -1.676 2.377 0.007 0.010 -0.005
O -1.881 -1.207 3.046 0.004 -0.002 -0.007
N 0.052 -0.920 1.908 -0.010 0.000 0.014
C 0.055 0.517 2.061 -0.007 0.002 0.003
C -0.718 1.224 0.944 -0.015 0.014 0.030
N -0.669 2.658 1.224 -0.010 0.017 0.003
C -0.103 0.928 -0.398 0.012 -0.002 -0.003
C 1.095 1.529 -0.790 0.033 -0.025 -0.007
C 1.699 1.203 -1.996 0.021 0.028 -0.018
C 1.120 0.260 -2.850 -0.304 -0.063 -0.253
N 1.761 -0.113 -4.034 -2.896 -2.322 -3.304
C -0.077 -0.343 -2.464 -0.047 -0.009 0.079
C -0.676 -0.008 -1.256 0.042 -0.017 -0.005
H -0.446 -3.666 2.905 -0.006 0.008 -0.009
H -1.897 -3.532 1.916 0.005 0.000 -0.006
H -0.291 -3.351 1.171 0.008 -0.003 -0.004
H 0.668 -1.325 1.226 -0.001 -0.001 0.001
H 1.083 0.878 2.065 -0.002 -0.003 0.001
H -0.403 0.744 3.023 0.006 -0.004 -0.017
H -1.736 0.817 0.950 0.007 0.000 -0.003
H -1.150 3.170 0.495 0.006 -0.002 0.010
H -1.149 2.858 2.093 0.005 -0.011 -0.015
H 1.550 2.269 -0.144 -0.010 -0.011 -0.008
H 2.629 1.678 -2.280 0.019 0.031 -0.008
H 2.360 0.599 -4.419 -0.173 0.053 -0.299
H 0.959 -0.599 -4.947 3.323 2.306 3.828
H -0.541 -1.073 -3.115 0.008 0.026 -0.020
H -1.608 -0.481 -0.976 -0.019 -0.011 0.001

OCC/C=C/C=C/c1ccc(C(F)(F)F)cc1

30
positions, forces
O 4.838 1.743 -0.961 -0.018 -0.007 0.007
C 5.152 0.664 -1.822 0.007 -0.014 0.036
C 3.958 0.246 -2.675 -0.036 0.021 0.010
C 2.850 -0.283 -1.822 0.009 -0.092 0.054
C 1.705 0.372 -1.575 0.572 -3.144 1.549
C 0.660 -0.130 -0.707 0.024 -0.075 0.039
C -0.477 0.546 -0.464 -0.005 -0.019 0.019
C -1.574 0.123 0.406 0.011 0.001 0.007
C -2.622 1.015 0.649 0.029 0.005 -0.021
C -3.683 0.673 1.477 -0.022 0.025 0.004
C -3.709 -0.578 2.074 -0.011 -0.037 0.013
C -4.819 -0.960 3.005 -0.013 -0.002 -0.027
F -5.213 -2.227 2.815 0.010 0.028 0.008
F -4.442 -0.865 4.289 -0.002 -0.004 0.004
F -5.894 -0.181 2.856 0.010 -0.011 0.007
C -2.677 -1.486 1.840 -0.016 -0.010 0.022
C -1.623 -1.139 1.015 0.000 0.009 -0.022
H 4.050 1.501 -0.467 0.016 -0.001 -0.011
H 5.962 1.014 -2.457 0.013 0.002 -0.012
H 5.519 -0.196 -1.249 -0.012 0.023 -0.021
H 4.286 -0.518 -3.383 0.005 -0.007 -0.009
H 3.614 1.111 -3.244 0.009 -0.014 0.001
H 3.015 -1.243 -1.340 0.019 -0.009 -0.008
H 1.545 1.257 -2.013 -0.596 3.317 -1.643
H 0.838 -1.093 -0.240 -0.018 -0.002 0.008
H -0.607 1.513 -0.940 -0.001 0.020 -0.012
H -2.602 1.991 0.182 -0.005 -0.004 0.001
H -4.486 1.374 1.652 0.009 -0.008 0.001
H -2.709 -2.465 2.298 0.004 0.009 -0.004
H -0.840 -1.861 0.834 0.012 0.004 -0.001